Enthalpies of isomers, computed (gas phase, 298.15 K):

C10H12O2 (±0.9 kJ/mol)

| isomer | enthalpy above the lowest of these (kJ/mol) |
| --- | --- |
| CC(=O)[C@@H]1C=C[C@H](C(C)=O)C=C1 | 0.0 |
| CC(=O)[C@@H]1C=C[C@@H](C(C)=O)C=C1 | 0.8 |

C10H18 (±1.9 kJ/mol)

| isomer | enthalpy above the lowest of these (kJ/mol) |
| --- | --- |
| C=C(C)[C@@H]1CC[C@@H](C)CC1 | 0.0 |
| C=CC[C@@H]1CC[C@@H](C)CC1 | 9.3 |
| C=C[C@H]1CCC[C@@H](CC)C1 | 13.0 |
| C=C[C@@H]1CC[C@@H](CC)CC1 | 13.1 |
| cyclobutylcyclohexane, C1CCC(C2CCC2)CC1 | 33.3 |
| C[C@@H]1CC[C@@H](C2CC2)CC1 | 33.6 |
| C[C@H]1CC[C@@H](C2CCC2)C1 | 52.2 |
| CC[C@H]1CC[C@@H](C2CC2)C1 | 62.4 |
| C=C(C)[C@H]1C[C@@H]1C(C)(C)C | 93.3 |
| C/C=C\[C@H]1C[C@@H]1C(C)(C)C | 99.7 |
| CC[C@H]1C[C@H]1/C=C/C(C)C | 107.6 |
| CC(C)[C@H]1C[C@@H]1C1CCC1 | 130.1 |

C12H9NO2S2 (±1.1 kJ/mol)

| isomer | enthalpy above the lowest of these (kJ/mol) |
| --- | --- |
| O=C1NC(=O)[C@H](c2cccs2)[C@H]1c1cccs1 | 0.0 |
| O=C1NC(=O)[C@H](c2cccs2)[C@@H]1c1cccs1 | 4.8 |